Tautomeric equilibria (computed, gas phase, 298.15 K, ±1.5 to 3 kJ/mol):

| tautomer A | tautomer B | ΔH (A to B) (kJ/mol) | ΔG (A to B) (kJ/mol) |
| --- | --- | --- | --- |
| NCC(=CO)CC1CC1 | NCC(C=O)CC1CC1 | -18.6 | -20.0 |
| CSC1(F)C(=C(O)O)CC1N | CSC1(F)C(N)CC1C(=O)O | -102.9 | -100.6 |
| C=C(O)CCC(O)C(O)Cc1ccccc1 | CC(=O)CCC(O)C(O)Cc1ccccc1 | -57.3 | -59.9 |
| CC(O)=CCC(O)C(O)Cc1ccccc1 | CC(=O)CCC(O)C(O)Cc1ccccc1 | -34.7 | -38.2 |
| NC(O)=c1ccc2c(c1)N=CC=2c1ccccc1 | NC(=O)c1ccc2c(-c3ccccc3)c[nH]c2c1 | -148.7 | -147.5 |
| NC(=O)C1C=CC2=C(c3ccccc3)C=NC2=C1 | NC(=O)c1ccc2c(-c3ccccc3)c[nH]c2c1 | -136.0 | -134.5 |
| N=C(O)c1ccc2c(c1)N=CC2c1ccccc1 | NC(=O)c1ccc2c(-c3ccccc3)c[nH]c2c1 | -104.7 | -106.0 |
| NC(=O)c1ccc2c(c1)N=CC2c1ccccc1 | NC(=O)c1ccc2c(-c3ccccc3)c[nH]c2c1 | -56.5 | -56.7 |
| C#CC=C(O)c1cccc(C(=O)OC)c1 | C#CCC(=O)c1cccc(C(=O)OC)c1 | -9.9 | -10.5 |
| CC(O)=CC(C)CCl | CC(=O)CC(C)CCl | -44.9 | -46.9 |
| C=C(O)CC(C)CCl | CC(=O)CC(C)CCl | -51.7 | -53.9 |
| CS(=O)(=O)C1=C(O)OC(C(F)(F)F)C1 | CS(=O)(=O)C1CC(C(F)(F)F)OC1=O | -60.3 | -61.7 |
| CSc1nc2cc(C)ccc2[nH]1 | CSc1nc2ccc(C)cc2[nH]1 | -0.3 | 0.0 |